## Computed geometry (isolated molecules, Å, at the energy minimum)

31
C7H18O4SSi
H -0.334 -4.946 -0.496
O -2.208 -3.034 0.336
C 1.474 2.716 2.274
H -1.903 2.111 0.196
H 0.543 2.640 -1.613
H 2.162 2.752 -0.921
C -1.320 2.438 1.058
H 0.429 -2.439 0.622
C -0.790 -4.445 -1.345
H 1.002 4.051 -0.647
H -0.081 -4.306 -2.154
C 1.107 2.968 -0.742
H 1.763 0.046 0.258
H 2.534 2.477 2.171
H -1.504 3.504 1.199
H -1.111 -0.324 -1.854
O 1.112 -2.119 -1.272
H 0.788 -0.161 1.703
H -1.670 -4.989 -1.682
Si 0.500 2.110 0.797
S -1.379 -2.869 -0.823
H 1.118 2.260 3.199
H -1.239 -0.461 0.408
H 0.988 -1.378 -1.883
C -0.276 -0.503 -0.109
H 1.389 3.798 2.381
H -1.698 1.919 1.940
O -1.910 -2.186 -1.980
C 0.112 -1.977 -0.313
C 0.776 0.243 0.687
O -0.376 0.104 -1.394

Structure: C[Si](C)(C)C[C@@H](O)[C@H](O)S(C)(=O)=O

29
C12H14ClNO
C -1.439 0.061 1.649
Cl 2.916 -0.543 0.839
H -1.677 0.593 -1.708
H -2.563 -1.505 -1.134
H 2.714 -1.030 -2.031
H -0.938 0.973 1.947
C -2.735 -2.273 0.865
H 0.687 -1.116 -0.750
C 0.805 -0.275 -1.438
H 2.631 2.598 -1.032
H -2.761 -2.777 2.950
C -2.466 -2.048 2.209
C 0.857 1.866 -0.154
N 0.188 0.912 -0.862
C -1.816 -0.879 2.599
H 0.259 -0.521 -2.350
H -1.608 -0.701 3.644
C -2.354 -1.330 -0.086
H 4.061 0.662 -0.795
C -1.264 0.853 -0.731
C -1.706 -0.159 0.296
C 2.370 1.881 -0.249
H 2.380 0.605 -2.610
C 2.271 -0.073 -1.760
H 2.744 2.275 0.693
C 3.001 0.549 -0.589
H -3.239 -3.178 0.555
H -1.600 1.850 -0.459
O 0.283 2.730 0.492

Structure: O=C1C[C@@H](Cl)CCN1Cc1ccccc1

15
C7H5FOS
C -0.870 1.092 -0.354
C 0.190 -2.188 1.560
C 0.041 -1.304 -0.574
O 1.360 3.287 -2.002
C -0.427 -0.247 0.157
C 0.136 2.172 -0.148
S -0.430 -0.617 1.836
H 0.371 -2.851 2.388
C 0.802 2.774 -1.115
H -1.071 1.008 -1.423
H -1.805 1.396 0.122
C 0.397 -2.421 0.230
H 0.124 -1.281 -1.651
F 0.400 2.530 1.133
H 0.783 -3.350 -0.158

Structure: O=C=C(F)Cc1cccs1

19
C7H7NO3S
C -0.166 -2.228 0.291
C -0.066 -0.886 0.641
H -0.816 3.447 -0.069
H 0.232 -3.686 -1.235
O 1.142 1.931 1.310
C -0.914 2.373 -0.212
H -0.380 0.553 2.311
C 0.298 -2.644 -0.950
O -1.186 -1.251 2.690
C 0.933 -0.535 -1.524
C -0.581 -0.474 1.989
N 0.841 -1.824 -1.852
H 1.379 0.129 -2.251
H -1.282 2.152 -1.210
H -0.599 -2.924 0.994
O 1.503 2.218 -1.131
S 0.719 1.722 -0.043
H -1.559 1.947 0.552
C 0.501 -0.020 -0.302

Structure: CS(=O)(=O)c1cnccc1C=O

33
C13H16N2O2
C 0.695 0.080 2.267
C -2.375 0.731 -1.014
H 4.039 3.369 0.735
C -0.325 0.341 1.208
C 3.685 -1.329 2.507
C 2.648 0.322 0.936
H 0.900 -0.991 2.339
C -3.332 0.808 -2.010
H 0.347 0.431 3.238
H 3.152 -0.903 3.346
H -3.710 1.774 -2.322
H -4.860 0.599 -4.085
O 4.186 1.255 -0.633
N 3.470 2.604 1.046
C -3.325 -1.585 -2.205
H -4.875 -1.060 -4.207
H 1.970 0.034 0.125
H -0.619 1.376 1.071
C 3.537 -0.843 1.278
C -2.364 -1.652 -1.206
H -3.693 -2.494 -2.663
C -0.856 -0.635 0.461
H -1.988 -2.619 -0.899
H 4.086 -1.254 0.442
N -4.828 -0.272 -3.583
H -0.517 -1.651 0.647
H 4.351 -2.157 2.698
C -1.869 -0.502 -0.587
H -2.015 1.648 -0.568
C 3.514 1.443 0.363
H 2.884 2.681 1.856
C -3.822 -0.351 -2.622
O 1.910 0.800 2.042

Structure: C=C[C@@H](OC/C=C/c1ccc(N)cc1)C(N)=O

14
C3H7NO2S
O -0.342 1.570 2.117
C 0.114 -0.647 -0.404
C 0.816 0.111 0.712
H 1.516 0.170 -2.128
S 1.333 -1.078 -1.677
O -0.697 -0.560 2.337
H -1.820 0.294 -0.193
H -0.214 -1.610 -0.012
H -0.752 1.084 -1.359
N -0.151 0.402 1.818
H -1.535 -0.443 -1.774
C -1.072 0.118 -0.967
H 1.192 1.073 0.377
H 1.611 -0.482 1.153

Structure: C[C@@H](S)C[N+](=O)[O-]